Geometry, calculated (isolated molecules, Å, at the energy minimum)

C#CCC(=O)C[C@@H](N)O, C6H9NO2:

Rotational constants (GHz): 2.694, 0.944, 0.765

18
C#CCC(=O)C[C@@H](N)O
H -1.2719 -0.3395 0.0913
C 0.6836 -0.6176 -0.7008
H 1.7799 -2.4362 -0.6024
H 0.0077 0.4152 1.0139
C 0.6331 -2.2874 1.1658
H 1.2193 1.8362 -1.2577
H -0.9490 1.3639 -1.7251
H -1.8463 3.1217 -0.4931
O 1.3756 -0.2028 -1.6062
O 0.5765 2.3408 -0.7456
N -1.6463 2.2542 -0.0136
H 0.3680 -2.5893 3.3958
C -0.3458 0.2307 -0.0048
C -0.6059 1.5543 -0.7042
C 0.8112 -2.0727 -0.2658
C 0.4915 -2.4441 2.3514
H 0.0448 -2.6280 -0.8140
H -1.3260 2.5005 0.9151

C#CCC(=O)C[C@@H](O)C#N, C7H7NO2:

Rotational constants (GHz): 2.457, 0.744, 0.725

17
C#CCC(=O)C[C@@H](O)C#N
H -0.5503 1.2578 -0.1062
O 0.0386 -1.8529 -0.3359
H 1.1629 0.8916 -0.1227
C 0.1784 0.4049 -1.9658
H -1.5533 -0.5924 1.7232
O 1.1702 -0.4590 -2.4503
C -0.0613 -0.7951 0.2462
C -0.4726 -0.7614 1.7091
H 0.3876 1.3837 -2.3948
H 1.2610 1.8979 3.6577
C 0.1855 0.5257 -0.4435
C -1.1741 0.0135 -2.4294
H -0.2900 -1.7478 2.1307
C 0.1945 0.2805 2.4822
N -2.2446 -0.2736 -2.7586
H 1.0036 -1.3173 -2.0410
C 0.7640 1.1437 3.0992

C#CCC(=O)C[C@@H](O)C(C)=O, C8H10O3:

Rotational constants (GHz): 2.179, 0.635, 0.604

21
C#CCC(=O)C[C@@H](O)C(C)=O
H -2.4411 2.3242 0.8652
O -1.4223 0.5602 -1.3091
C 3.2896 -2.2890 -1.1264
H 1.4755 0.1718 -2.1001
H 2.8191 0.9024 -1.2120
C -1.7717 0.5886 -0.1478
H -3.5029 0.9505 1.0676
H 3.7675 -3.2362 -1.0906
C -2.8796 1.4731 0.3446
C 1.1562 0.2995 -0.0297
H 0.7253 -1.4296 1.1187
H 0.0676 -1.4776 -0.5119
C -1.0845 -0.3007 0.8922
H -0.2465 1.0127 2.0007
O -0.9462 0.3602 2.1317
C 2.7553 -1.2108 -1.1773
C 2.0953 0.0904 -1.2025
C 0.2325 -0.8329 0.3487
O 1.1376 1.3592 0.5627
H -1.7608 -1.1404 1.0737
H -3.4657 1.8243 -0.4985

C#CCC(=O)C[C@@H](O)C(F)F, C7H8F2O2:

Rotational constants (GHz): 1.536, 0.650, 0.531

19
C#CCC(=O)C[C@@H](O)C(F)F
H -2.6664 0.6949 -0.8731
F 2.3852 -0.4807 -1.9847
H -0.0681 -0.4461 -1.1175
C 0.1769 -0.0434 -0.1320
F 2.6354 -1.3979 -0.0187
H -2.9969 0.9250 0.8369
O -0.7297 1.9578 0.7980
C -0.9368 0.8616 0.3220
H 0.2178 -0.8975 0.5470
C -2.5472 -1.0591 0.2633
O 1.9191 1.0824 1.1405
C -2.6732 -2.2510 0.3790
H -2.7905 -3.3013 0.4810
C -2.3697 0.3825 0.1325
H 1.2600 1.7184 1.4375
C 1.5126 0.6787 -0.1459
H 3.5972 0.2493 -0.5712
H 1.4579 1.5371 -0.8236
C 2.6165 -0.2108 -0.6712

C#CCC(=O)C[C@@H](O)C=C, C8H10O2:

Rotational constants (GHz): 2.476, 0.697, 0.573

20
C#CCC(=O)C[C@@H](O)C=C
C -1.1040 -3.1120 1.9651
C -2.1179 -1.6033 0.0179
H -2.8296 -0.8858 0.4343
H 2.2888 1.0003 1.0536
C 2.0937 2.8326 0.0494
C -1.5792 -2.4313 1.0924
C 1.8490 1.5362 0.2201
H 0.0069 0.9359 -2.3107
H -0.6947 -3.7203 2.7328
H 1.6629 3.3707 -0.7811
H 2.7329 3.3688 0.7352
H 1.5773 -0.0961 -1.1012
O -0.9209 -0.9072 -1.9137
O 0.4737 1.5315 -1.7161
H 0.2176 -0.4805 0.9722
H -2.6380 -2.2122 -0.7184
H -0.7968 0.8812 0.5341
C -0.1629 0.0899 0.1221
C -1.0337 -0.8159 -0.7105
C 0.9751 0.7175 -0.6775